# Electron affinities of radicals (calculated, gas phase, 298.15 K, ±0.5 kcal/mol)

radical                anion                   electron affinity (kcal/mol)
[CH2]C(=O)N=CC#N       [CH2-]C(=O)N=CC#N       65.3
[CH2]C(=O)N=CC(C)(C)C  [CH2-]C(=O)N=CC(C)(C)C  47.0
[CH2]C(=O)N=CC1CC1     [CH2-]C(=O)N=CC1CC1     46.1